A distorted molecule: calculated positions (Å) and forces (eV/Å, ±0.009); atoms in the order of the SMILES, hydrogens last

# O=C=C(CS)Oc1ccccc1

Energy above the relaxed shape: 0.336 eV

| atom | x (Å) | y (Å) | z (Å) | Fx (eV/Å) | Fy (eV/Å) | Fz (eV/Å) |
| --- | --- | --- | --- | --- | --- | --- |
| O1 | -2.863 | -1.879 | -2.250 | -1.613 | -2.267 | -1.273 |
| C2 | -2.235 | -1.024 | -1.845 | 1.754 | 2.500 | 1.536 |
| C3 | -1.561 | -0.022 | -1.292 | 0.674 | -0.232 | 0.174 |
| C4 | -2.211 | 1.183 | -0.701 | 1.764 | 0.095 | 0.291 |
| S5 | -1.926 | 2.681 | -1.706 | 0.096 | 0.056 | 0.111 |
| O6 | -0.157 | -0.032 | -1.395 | -0.306 | -0.132 | 0.142 |
| C7 | 0.602 | -0.293 | -0.242 | -1.785 | 0.111 | -0.686 |
| C8 | 0.020 | -0.759 | 0.943 | -0.902 | -0.040 | -1.876 |
| C9 | 0.841 | -0.992 | 2.000 | -1.396 | -0.804 | 2.425 |
| C10 | 2.159 | -0.723 | 1.981 | 2.973 | 0.713 | -0.786 |
| C11 | 2.710 | -0.232 | 0.784 | 1.153 | 0.346 | -0.651 |
| C12 | 1.941 | -0.027 | -0.377 | 0.307 | -0.345 | 2.193 |
| H13 | -3.252 | 1.052 | -0.645 | -1.410 | -0.119 | 0.070 |
| H14 | -1.820 | 1.340 | 0.328 | -0.268 | -0.017 | -0.641 |
| H15 | -0.585 | 2.609 | -1.670 | -0.175 | -0.025 | 0.002 |
| H16 | -1.051 | -1.012 | 0.937 | 0.656 | 0.231 | 0.172 |
| H17 | 0.427 | -1.369 | 2.938 | -0.100 | 0.029 | -0.344 |
| H18 | 2.850 | -0.874 | 2.828 | -0.754 | 0.026 | -0.432 |
| H19 | 3.793 | 0.020 | 0.703 | -0.965 | -0.328 | 0.312 |
| H20 | 2.346 | 0.383 | -1.262 | 0.292 | 0.200 | -0.740 |